A distorted molecule: calculated positions (Å) and forces (meV/Å, ±9); atoms in the order of the SMILES, hydrogens last

## Br[C@@H]1C=C[C@H](C2CCC2)C=C1

Energy above the relaxed shape: 1346 meV

atom,x (Å),y (Å),z (Å),Fx (meV/Å),Fy (meV/Å),Fz (meV/Å)
Br1,3.126,-1.559,2.203,348,301,843
C2,2.133,-2.146,0.638,-1394,249,417
C3,2.299,-1.139,-0.392,3065,1190,-2472
C4,1.340,-0.386,-0.937,626,1453,-1370
C5,-0.076,-0.475,-0.478,-939,216,-1332
C6,-0.602,0.830,0.099,347,608,-2494
C7,-2.084,1.025,0.369,1715,1360,-2471
C8,-1.919,2.503,-0.150,372,-317,1907
C9,-0.694,2.089,-0.911,2511,-660,873
C10,-0.342,-1.593,0.413,1570,-2451,3481
C11,0.686,-2.323,0.996,-1405,15,-373
H12,2.654,-3.059,0.446,32,-609,-416
H13,3.387,-0.990,-0.813,-2170,-395,965
H14,1.613,0.390,-1.818,-733,-1906,2293
H15,-0.675,-0.730,-1.354,-229,456,-477
H16,0.027,1.075,0.900,667,519,1465
H17,-2.678,0.351,-0.199,-526,-118,-1350
H18,-2.405,0.844,1.290,-1114,-235,4224
H19,-1.592,3.217,0.694,-978,-1079,-1254
H20,-2.724,2.827,-0.735,-1158,1075,-514
H21,-0.848,1.709,-1.902,-468,-117,-576
H22,0.198,2.788,-0.963,-1078,-730,227
H23,-1.355,-1.812,0.858,987,503,-972
H24,0.484,-3.118,1.744,-47,674,-623